# Geometry and vibrations, computed (gas phase, Å, at the energy minimum)

## C[C@@H](C/C=C/c1ccccc1)[C@H](O)Cn1ncnn1, C14H18N4O

Vibrational wavenumbers, cm⁻¹: 20, 22, 27, 49, 62, 77, 90, 133, 154, 200, 233, 256, 282, 292, 307, 339, 387, 409, 412, 428, 465, 484, 499, 553, 615, 627, 642, 692, 704, 720, 744, 763, 820, 849, 856, 864, 899, 906, 928, 933, 941, 987, 996, 1006, 1011, 1016, 1026, 1027, 1045, 1050, 1087, 1099, 1103, 1142, 1162, 1171, 1173, 1196, 1200, 1225, 1233, 1240, 1271, 1299, 1317, 1320, 1326, 1337, 1351, 1359, 1364, 1382, 1386, 1410, 1416, 1424, 1455, 1481, 1482, 1489, 1494, 1510, 1522, 1532, 1626, 1650, 1704, 3015, 3032, 3038, 3060, 3095, 3104, 3106, 3119, 3138, 3149, 3164, 3173, 3180, 3190, 3197, 3208, 3295, 3748
Zero-point energy: 8.418 eV
Entropy at 298.15 K (vibrations below 60 cm^-1 counted as 60): 566.0 J/(mol K)
Rotational constants (GHz): 1.136, 0.138, 0.134

37
C14H18N4O
H -0.59 0.66 0.71
C -0.04 -1.98 -0.40
H 2.52 1.65 -1.04
H -1.85 -3.45 0.88
H 0.15 2.17 -1.81
H 1.86 -1.08 -0.44
H 1.86 1.21 0.53
H -1.85 2.70 1.32
N -0.22 4.87 -0.23
C 0.47 0.06 -1.74
H 1.23 0.15 -2.52
C 0.66 -5.17 2.36
C -0.95 2.74 0.71
C 1.69 1.81 -0.36
H -1.07 -1.91 -0.75
H 0.83 -5.98 3.06
H 1.70 2.86 -0.07
C 0.83 -1.06 -0.81
O -2.01 1.05 -0.65
C -1.69 5.07 -1.74
H 2.75 -4.83 2.00
C -0.84 -3.75 1.13
H -0.09 2.96 1.34
N -0.61 5.66 -1.21
N -2.01 3.93 -1.13
C -0.79 1.42 -0.04
H 2.38 -3.01 0.39
C 1.53 -3.49 0.86
C 0.37 1.43 -1.04
H -2.24 5.47 -2.57
H -1.48 -5.29 2.48
H -2.33 1.81 -1.16
C 0.24 -3.08 0.54
H -0.48 -0.16 -2.22
C 1.74 -4.52 1.77
C -0.63 -4.78 2.03
N -1.07 3.86 -0.20

## C[C@@H](C/C=C\c1ccccc1)[C@@H](O)Cn1ncnn1, C14H18N4O

Vibrational wavenumbers, cm⁻¹: 16, 36, 40, 48, 71, 89, 108, 143, 154, 205, 220, 252, 279, 301, 320, 367, 409, 414, 425, 439, 455, 477, 496, 600, 623, 629, 660, 696, 715, 717, 739, 748, 785, 816, 851, 865, 894, 903, 924, 934, 943, 992, 994, 1006, 1008, 1017, 1018, 1023, 1049, 1051, 1091, 1097, 1103, 1129, 1149, 1165, 1174, 1196, 1199, 1216, 1223, 1243, 1259, 1299, 1304, 1315, 1322, 1326, 1354, 1361, 1368, 1383, 1410, 1413, 1420, 1441, 1451, 1478, 1479, 1486, 1498, 1506, 1517, 1531, 1622, 1649, 1693, 3013, 3039, 3042, 3061, 3099, 3107, 3117, 3142, 3145, 3164, 3173, 3176, 3183, 3191, 3200, 3210, 3295, 3752
Zero-point energy: 8.428 eV
Entropy at 298.15 K (vibrations below 60 cm^-1 counted as 60): 557.8 J/(mol K)
Rotational constants (GHz): 0.502, 0.316, 0.243

37
C14H18N4O
C 2.70 -1.89 0.90
C 2.19 1.03 0.35
H 0.72 -1.79 1.68
C -0.84 -1.06 -0.49
H 2.56 2.32 -1.24
H 1.14 -1.01 -1.22
H 3.26 0.89 0.47
C 0.61 -1.55 -0.44
N -2.13 -0.84 1.58
H 1.71 0.30 2.28
C -0.53 2.62 -0.05
H 3.21 -1.66 1.83
H 0.04 -3.40 -0.27
H -0.21 2.80 0.97
N -2.44 -3.01 1.95
H -1.30 -1.41 -1.41
H -0.93 0.02 -0.43
H 0.30 0.60 1.28
C -1.85 2.83 -0.41
H 3.29 -1.48 0.08
C 1.80 1.86 -0.62
O 0.67 -2.91 -0.81
C -2.64 -1.76 2.39
C 0.40 2.17 -0.99
H 2.66 -2.97 0.77
H -2.56 3.17 0.33
C -2.27 2.61 -1.72
H -1.65 2.03 -3.69
H -3.30 2.77 -2.00
C -1.34 2.19 -2.67
N -1.62 -1.59 0.63
H 0.70 1.65 -3.05
H -3.17 -1.53 3.30
N -1.78 -2.88 0.82
C -0.02 1.98 -2.31
C 1.30 -1.29 0.90
C 1.32 0.21 1.26

## C[C@@H](C/C=C\c1ccccc1)[C@H](O)Cn1ncnn1, C14H18N4O

Vibrational wavenumbers, cm⁻¹: 16, 27, 55, 58, 73, 98, 125, 138, 150, 203, 229, 258, 267, 286, 290, 336, 358, 414, 431, 462, 479, 503, 538, 554, 622, 630, 663, 697, 716, 720, 743, 768, 785, 811, 841, 866, 894, 903, 918, 941, 978, 994, 998, 1005, 1008, 1016, 1018, 1025, 1050, 1051, 1092, 1099, 1114, 1136, 1162, 1167, 1173, 1200, 1207, 1214, 1243, 1244, 1268, 1291, 1299, 1318, 1321, 1322, 1356, 1363, 1370, 1384, 1407, 1416, 1424, 1439, 1449, 1478, 1484, 1491, 1502, 1512, 1518, 1532, 1623, 1649, 1690, 3015, 3036, 3038, 3054, 3085, 3106, 3110, 3123, 3138, 3156, 3159, 3174, 3180, 3190, 3197, 3209, 3295, 3771
Zero-point energy: 8.431 eV
Entropy at 298.15 K (vibrations below 60 cm^-1 counted as 60): 556.9 J/(mol K)
Rotational constants (GHz): 0.414, 0.406, 0.254

37
C14H18N4O
H 0.28 0.84 4.83
H -3.11 0.36 0.86
C 1.32 -3.33 -0.04
H -1.28 -0.49 -0.13
H 2.18 0.13 1.45
C 1.40 -3.17 1.34
C 1.72 -1.92 1.87
C 1.52 -2.24 -0.88
C -0.22 0.10 -2.44
C -0.24 0.77 3.90
C 2.00 0.21 -1.21
H -1.20 2.47 0.52
C 1.82 -0.98 -0.36
C 1.93 -0.84 1.03
H 1.24 -4.01 2.00
N -1.67 0.21 2.44
H 2.90 0.78 -1.04
N -0.76 1.02 1.93
O -2.98 0.68 -0.04
H -0.34 0.13 -3.53
H -1.50 2.43 -3.26
H 0.26 1.51 0.22
C -1.60 0.54 -0.33
C -0.78 1.47 0.54
C 1.12 0.68 -2.10
H 1.79 -1.79 2.94
N 0.16 1.40 2.80
H -0.63 2.84 -1.79
C -1.44 0.81 -1.83
H 1.47 -2.38 -1.95
H -0.27 -0.95 -2.15
N -1.35 0.03 3.70
H 1.09 -4.30 -0.46
H -2.32 0.34 -2.27
H -2.39 2.75 -1.77
H 1.38 1.60 -2.62
C -1.49 2.30 -2.18

## C[C@@](C/C=C/c1nnno1)(CCCO)c1cnc[nH]1, C12H17N5O2

Vibrational wavenumbers, cm⁻¹: 24, 29, 38, 64, 85, 97, 104, 110, 133, 167, 180, 225, 243, 259, 273, 282, 297, 334, 348, 353, 390, 442, 476, 487, 580, 603, 641, 683, 687, 701, 719, 748, 781, 796, 831, 839, 856, 885, 901, 924, 933, 948, 978, 986, 1006, 1017, 1037, 1049, 1084, 1096, 1104, 1111, 1135, 1145, 1156, 1170, 1192, 1196, 1218, 1255, 1272, 1277, 1286, 1318, 1326, 1336, 1346, 1349, 1392, 1403, 1409, 1419, 1423, 1450, 1462, 1476, 1493, 1497, 1503, 1511, 1517, 1529, 1574, 1610, 1707, 3017, 3018, 3031, 3034, 3048, 3066, 3070, 3074, 3100, 3110, 3127, 3169, 3192, 3250, 3259, 3570, 3862
Zero-point energy: 8.017 eV
Entropy at 298.15 K (vibrations below 60 cm^-1 counted as 60): 580.4 J/(mol K)
Rotational constants (GHz): 0.810, 0.163, 0.145

36
C12H17N5O2
H -2.49 1.19 0.33
C 1.58 0.71 -0.36
H -1.40 4.52 1.61
C 2.11 -3.94 -0.91
H 1.00 -1.06 1.70
C -1.32 3.46 1.88
O -2.57 2.80 1.65
C 0.30 -1.07 0.86
C 0.23 0.35 0.26
H 1.83 0.06 -1.19
H -0.01 -0.22 -2.73
H -3.90 0.89 -1.74
H -0.69 -1.31 1.27
N 2.26 -5.28 -2.54
H 1.58 1.74 -0.73
H -3.24 3.20 2.21
H -0.60 2.85 -0.02
C -0.84 0.41 -0.79
C -0.10 1.31 1.42
H 2.37 0.62 0.39
C 0.69 -2.13 -0.11
O 3.18 -4.69 -0.69
C -2.85 0.66 -1.68
H 2.41 -2.83 0.91
N -2.15 0.75 -0.52
H -1.05 3.39 2.94
C -0.84 0.11 -2.13
N -2.10 0.26 -2.68
H 0.70 1.22 2.16
N 1.51 -4.25 -2.03
H 0.66 3.32 1.10
H -1.01 0.95 1.91
N 3.23 -5.57 -1.81
C -0.28 2.77 1.02
H 0.07 -2.26 -0.99
C 1.76 -2.92 0.05

## C[C@@H](C/C=N/[C@@H]1CCCC[C@H]2C[C@@H]3CCN[C@@]231)c1ncn[nH]1, C17H27N5

Vibrational wavenumbers, cm⁻¹: 19, 32, 50, 61, 65, 110, 119, 153, 162, 175, 194, 196, 209, 233, 258, 271, 289, 321, 330, 363, 394, 400, 413, 428, 448, 499, 548, 571, 582, 614, 640, 660, 663, 678, 730, 750, 757, 774, 803, 820, 844, 867, 882, 885, 893, 905, 907, 912, 933, 950, 980, 988, 991, 1010, 1014, 1020, 1025, 1035, 1042, 1056, 1075, 1093, 1104, 1124, 1131, 1132, 1146, 1153, 1162, 1176, 1200, 1210, 1221, 1229, 1232, 1241, 1242, 1250, 1263, 1287, 1288, 1298, 1305, 1317, 1329, 1332, 1337, 1342, 1348, 1351, 1353, 1370, 1375, 1382, 1385, 1409, 1412, 1422, 1429, 1440, 1482, 1483, 1484, 1491, 1500, 1504, 1504, 1506, 1507, 1511, 1516, 1522, 1595, 1705, 2964, 2992, 3011, 3019, 3030, 3034, 3038, 3040, 3041, 3042, 3055, 3058, 3060, 3072, 3076, 3085, 3089, 3091, 3101, 3113, 3121, 3123, 3139, 3141, 3270, 3514, 3551
Zero-point energy: 11.840 eV
Entropy at 298.15 K (vibrations below 60 cm^-1 counted as 60): 601.3 J/(mol K)
Rotational constants (GHz): 0.496, 0.199, 0.175

49
C17H27N5
H -2.08 -3.39 2.03
H 1.34 2.89 -2.38
H -1.18 1.32 -3.67
H -1.50 -1.67 0.46
H 1.57 -0.61 -0.75
H 0.68 4.46 -2.84
N -1.20 3.29 1.24
H -1.05 5.36 1.49
H -1.61 -0.35 3.10
H 0.38 -2.30 -2.19
C -1.15 1.50 -2.60
C -0.16 0.56 -1.98
H -1.58 3.56 -2.94
N 1.85 -1.74 1.49
H 0.84 0.53 -2.43
C 0.36 -0.16 2.08
N -1.14 2.59 0.08
C 2.61 -0.45 1.76
H 0.71 -4.07 1.07
C 0.60 -1.03 -0.48
N -0.89 4.67 -0.53
H -0.76 -5.01 0.89
H 0.61 -0.72 2.99
H -1.51 -3.19 -0.84
C 0.53 -1.24 1.04
N -0.46 -0.17 -0.99
H 1.82 1.39 2.70
C -0.95 3.42 -0.96
H -0.31 -4.37 -1.27
H 3.15 -0.56 2.70
H -1.79 0.32 1.48
C -1.05 4.53 0.81
C 1.57 0.72 1.88
C -1.18 -0.33 2.10
H 1.52 -2.89 -1.02
H 3.34 -0.25 0.97
C -0.83 2.99 -2.39
H 2.33 -2.25 0.76
C -0.48 -3.50 -0.63
C -1.03 -3.11 1.90
H -2.14 1.27 -2.20
C -0.35 -3.99 0.83
H 0.63 3.11 -3.99
H -1.17 1.58 0.08
C 0.53 -2.45 -1.12
H -0.53 -3.24 2.86
H 1.51 1.31 0.96
C -0.93 -1.70 1.38
C 0.54 3.38 -2.94